# Calculated tautomeric equilibria (gas phase, 298.15 K, ±1.9 kJ/mol)

tautomer A: tautomer B; ΔH (A to B) (kJ/mol); ΔG (A to B) (kJ/mol); B at equilibrium (%)
O=C(CO)C(O)[SiH3]: O=C([SiH3])C(O)CO; 18.0; 17.7; <1
O=C(CO)C(O)[SiH3]: O=CC(O)C(O)[SiH3]; 20.3; 21.2; <1
O=C(CO)C(O)[SiH3]: OCC(O)=C(O)[SiH3]; 29.9; 30.6; <1
O=C(CO)C(O)[SiH3]: OC=C(O)C(O)[SiH3]; 43.5; 43.6; <1
O=C(CO)C(O)c1ccc(Cl)cc1: O=C(c1ccc(Cl)cc1)C(O)CO; -9.5; -7.5; 95
O=C(CO)C(O)c1ccc(Cl)cc1: OCC(O)=C(O)c1ccc(Cl)cc1; 28.6; 30.4; <1
O=C(CO)C(O)c1ccc(Cl)cc1: OC=C(O)C(O)c1ccc(Cl)cc1; 37.1; 37.3; <1
O=C(CO)C(O)c1ccc(Cl)cc1: O=CC(O)C(O)c1ccc(Cl)cc1; 8.2; 10.6; 1